Bonds broken and formed (computed, isolated molecules, 298.15 K, bond dissociation enthalpies in kJ/mol, ±2 kJ/mol):

C=CC1CCCC(C(=O)OC)N1 + C → C=CC + COC(=O)C1CCCCN1
Broken: C-C in C=CC1CCCC(C(=O)OC)N1 393.1, C-H in C 438.0
Formed: C-C in C=CC 423.0, C-H in COC(=O)C1CCCCN1 384.8
ΔH = 831.1 - 807.8 = 23.3 kJ/mol

C=CC1CCCC(C(C)(C)C)N1 + F → CF + C=CC1CCCC(C(C)C)N1
Broken: C-C in C=CC1CCCC(C(C)(C)C)N1 363.5, F-H in F 570.3
Formed: C-F in CF 461.5, C-H in C=CC1CCCC(C(C)C)N1 406.9
ΔH = 933.8 - 868.4 = 65.4 kJ/mol

C=CC1CCCC(OC(C)=O)N1 + [H][H] → C=C + CC(=O)OC1CCCCN1
Broken: C-C in C=CC1CCCC(OC(C)=O)N1 389.8, H-H in [H][H] 435.4
Formed: C-H in C=C 462.1, C-H in CC(=O)OC1CCCCN1 387.4
ΔH = 825.2 - 849.5 = -24.3 kJ/mol

C=CC1CCCC(OC)N1 + Cl → CCl + C=CC1CCCC(O)N1
Broken: C-O in C=CC1CCCC(OC)N1 352.3, Cl-H in Cl 431.1
Formed: C-Cl in CCl 349.7, O-H in C=CC1CCCC(O)N1 443.0
ΔH = 783.4 - 792.7 = -9.3 kJ/mol